# Conformers, calculated (gas phase, atoms numbered as in the SMILES, hydrogens last, ±0.004 eV)

## CS[C@H](OCc1nc([C@H](CO)OC(F)(F)F)nn1CO)N(C)C

conformer: shape, relative energy (eV)
1: C1-S2-C3-O4 -68°; S2-C3-O4-C5 174°; C3-O4-C5-C6 -52°; O4-C5-C6-N7 -63°; N7-C8-C9-C10 53°; hydrogen bond O11-H···N7 2.01 Å, 0.000
2: C1-S2-C3-O4 -75°; S2-C3-O4-C5 163°; C3-O4-C5-C6 -179°; O4-C5-C6-N7 -151°; N7-C8-C9-C10 -30°; hydrogen bond O11-H···N7 2.04 Å, 0.016
3: C1-S2-C3-O4 -70°; S2-C3-O4-C5 170°; C3-O4-C5-C6 -171°; O4-C5-C6-N7 127°; N7-C8-C9-C10 -153°; hydrogen bond O20-H···O4 2.05 Å, 0.054
4: C1-S2-C3-O4 46°; S2-C3-O4-C5 155°; C3-O4-C5-C6 -166°; O4-C5-C6-N7 -143°; N7-C8-C9-C10 -122°, 0.068
5: C1-S2-C3-O4 -161°; S2-C3-O4-C5 87°; C3-O4-C5-C6 -163°; O4-C5-C6-N7 -122°; N7-C8-C9-C10 -159°, 0.244

## CO[C@H]1CC[C@](O)(F)C[C@H]1O

1: C1-O2-C3-C4 77°; C5-C6-O7-H20 173°; C9-C10-O11-H24 77°; O2 on C3 axial; O7 on C6 equatorial; F8 on C6 axial; O11 on C10 equatorial; hydrogen bond O11-H···O2 2.22 Å, 0.000
2: C1-O2-C3-C4 68°; C5-C6-O7-H20 101°; C9-C10-O11-H24 167°; O2 on C3 equatorial; O7 on C6 axial; F8 on C6 equatorial; O11 on C10 axial; hydrogen bond O7-H···O11 1.95 Å; hydrogen bond O11-H···O2 2.18 Å, 0.013
3: C1-O2-C3-C4 149°; C5-C6-O7-H20 -48°; C9-C10-O11-H24 -58°; O2 on C3 axial; O7 on C6 equatorial; F8 on C6 axial; O11 on C10 equatorial, 0.116
4: C1-O2-C3-C4 180°; C5-C6-O7-H20 178°; C9-C10-O11-H24 59°; O2 on C3 equatorial; O7 on C6 axial; F8 on C6 equatorial; O11 on C10 axial; hydrogen bond O11-H···O7 2.19 Å, 0.120